**Tautomers (computed, isolated molecules, 298.15 K, ±1.4 kJ/mol)**

tautomer A,tautomer B,ΔH (A to B) (kJ/mol),ΔG (A to B) (kJ/mol)
CS(=O)(=O)C=NO,CS(=O)(=O)CN=O,54,53